Isomers (calculated, gas phase, 298.15 K, ±0.3 kcal/mol)

C6H13NO2Si:

{"isomer": "C[Si](C)(C)[C@@H]1C(=O)N[C@H]1O", "relative_enthalpy_kcal_per_mol": 0.0}
{"isomer": "C[Si](C)(C)[C@@H]1C(=O)N[C@@H]1O", "relative_enthalpy_kcal_per_mol": 1.4}

C15H14ClNO:

{"isomer": "Cc1ccc(/C(Cc2ccc(Cl)cc2)=N/O)cc1", "relative_enthalpy_kcal_per_mol": 0.0}
{"isomer": "Cc1ccc(/C(Cc2ccc(Cl)cc2)=N\\O)cc1", "relative_enthalpy_kcal_per_mol": 1.9}

C17H19BO4:

{"isomer": "C#Cc1ccccc1C(=O)[C@@]12CCC[C@@H](B(O)O)[C@@H]1OCC2", "relative_enthalpy_kcal_per_mol": 0.0}
{"isomer": "C#Cc1ccccc1C(=O)[C@@]12CCC[C@H](B(O)O)[C@@H]1OCC2", "relative_enthalpy_kcal_per_mol": 1.5}
{"isomer": "C#Cc1ccccc1C(=O)[C@@]12CCC[C@H](B(O)O)[C@H]1OCC2", "relative_enthalpy_kcal_per_mol": 3.4}
{"isomer": "C#Cc1ccccc1C(=O)[C@@]12CCC[C@@H](B(O)O)[C@H]1OCC2", "relative_enthalpy_kcal_per_mol": 7.4}